Calculated heats of reaction (gas phase, 298.15 K, ±0.9 kcal/mol)

{"reaction": "CSc1cc2c(N)cccc2cc1Cl + Cl (hydrogen chloride) = CSc1ccc2cccc(N)c2c1 + ClCl (chlorine)", "type": "reverse of the chlorination of the aromatic ring", "delta_h_kcal_per_mol": 28.5, "gibbs_energy_of_reaction_kcal_per_mol": 27.8}
{"reaction": "CSc1cc([N+](=O)[O-])c2cccc(N)c2c1 + O (water) = CSc1ccc2cccc(N)c2c1 + O[N+](=O)[O-] (nitric acid)", "type": "reverse of the nitration of the aromatic ring with nitric acid", "delta_h_kcal_per_mol": 26.5, "gibbs_energy_of_reaction_kcal_per_mol": 25.1}
{"reaction": "CSc1cc2c(N)cccc2cc1[N+](=O)[O-] + O (water) = CSc1ccc2cccc(N)c2c1 + O[N+](=O)[O-] (nitric acid)", "type": "reverse of the nitration of the aromatic ring with nitric acid", "delta_h_kcal_per_mol": 26.1, "gibbs_energy_of_reaction_kcal_per_mol": 24.5}
{"reaction": "CS(=O)c1ccc2cccc(N)c2c1 + O (water) = CSc1ccc2cccc(N)c2c1 + OO (hydrogen peroxide)", "type": "reverse of the oxidation of the sulfur atom with hydrogen peroxide", "delta_h_kcal_per_mol": 52.1, "gibbs_energy_of_reaction_kcal_per_mol": 50.3}
{"reaction": "CSc1ccc2cc([N+](=O)[O-])cc(NC(C)=O)c2c1 + O (water) = CSc1ccc2cccc(NC(C)=O)c2c1 + O[N+](=O)[O-] (nitric acid)", "type": "reverse of the nitration of the aromatic ring with nitric acid", "delta_h_kcal_per_mol": 29.3, "gibbs_energy_of_reaction_kcal_per_mol": 28.3}
{"reaction": "CSc1cc2c(NC(C)=O)cccc2cc1[N+](=O)[O-] + O (water) = CSc1ccc2cccc(NC(C)=O)c2c1 + O[N+](=O)[O-] (nitric acid)", "type": "reverse of the nitration of the aromatic ring with nitric acid", "delta_h_kcal_per_mol": 24.4, "gibbs_energy_of_reaction_kcal_per_mol": 23.3}
{"reaction": "CSc1cc2c(NC(C)=O)cccc2cc1Cl + Cl (hydrogen chloride) = CSc1ccc2cccc(NC(C)=O)c2c1 + ClCl (chlorine)", "type": "reverse of the chlorination of the aromatic ring", "delta_h_kcal_per_mol": 27.2, "gibbs_energy_of_reaction_kcal_per_mol": 27.0}
{"reaction": "CC(=O)O (acetic acid) + CSc1ccc2cccc(N)c2c1 = CSc1ccc2cccc(NC(C)=O)c2c1 + O (water)", "type": "reverse of the hydrolysis of the C(=O)-N bond", "delta_h_kcal_per_mol": -1.5, "gibbs_energy_of_reaction_kcal_per_mol": 0.5}
{"reaction": "CS(=O)c1ccc2cccc(S(C)(=O)=O)c2c1 + O (water) = CSc1ccc2cccc(S(C)(=O)=O)c2c1 + OO (hydrogen peroxide)", "type": "reverse of the oxidation of the sulfur atom with hydrogen peroxide", "delta_h_kcal_per_mol": 49.1, "gibbs_energy_of_reaction_kcal_per_mol": 47.8}
{"reaction": "CSc1cc2c(S(C)(=O)=O)cccc2cc1[N+](=O)[O-] + O (water) = CSc1ccc2cccc(S(C)(=O)=O)c2c1 + O[N+](=O)[O-] (nitric acid)", "type": "reverse of the nitration of the aromatic ring with nitric acid", "delta_h_kcal_per_mol": 22.4, "gibbs_energy_of_reaction_kcal_per_mol": 21.1}
{"reaction": "CSc1ccc2cccc(S(=O)(=O)CCl)c2c1 + Cl (hydrogen chloride) = CSc1ccc2cccc(S(C)(=O)=O)c2c1 + ClCl (chlorine)", "type": "reverse of the chlorination of a saturated carbon", "delta_h_kcal_per_mol": 21.6, "gibbs_energy_of_reaction_kcal_per_mol": 20.9}
{"reaction": "CSc1ccc2cccc(S(C)(=O)=O)c2c1Cl + Cl (hydrogen chloride) = CSc1ccc2cccc(S(C)(=O)=O)c2c1 + ClCl (chlorine)", "type": "reverse of the chlorination of the aromatic ring", "delta_h_kcal_per_mol": 14.1, "gibbs_energy_of_reaction_kcal_per_mol": 13.4}
{"reaction": "CS(=O)c1ccc2cccc(S)c2c1 + O (water) = CSc1ccc2cccc(S)c2c1 + OO (hydrogen peroxide)", "type": "reverse of the oxidation of the sulfur atom with hydrogen peroxide", "delta_h_kcal_per_mol": 49.9, "gibbs_energy_of_reaction_kcal_per_mol": 48.6}
{"reaction": "Sc1cccc2ccc(SCCl)cc12 + Cl (hydrogen chloride) = CSc1ccc2cccc(S)c2c1 + ClCl (chlorine)", "type": "reverse of the chlorination of a saturated carbon", "delta_h_kcal_per_mol": 25.7, "gibbs_energy_of_reaction_kcal_per_mol": 24.9}
{"reaction": "CSc1ccc2cc(Cl)cc(S)c2c1 + Cl (hydrogen chloride) = CSc1ccc2cccc(S)c2c1 + ClCl (chlorine)", "type": "reverse of the chlorination of the aromatic ring", "delta_h_kcal_per_mol": 29.0, "gibbs_energy_of_reaction_kcal_per_mol": 28.5}
{"reaction": "CSc1ccc2ccc([N+](=O)[O-])c(S)c2c1 + O (water) = CSc1ccc2cccc(S)c2c1 + O[N+](=O)[O-] (nitric acid)", "type": "reverse of the nitration of the aromatic ring with nitric acid", "delta_h_kcal_per_mol": 25.9, "gibbs_energy_of_reaction_kcal_per_mol": 24.2}